Computed reaction energies (isolated molecules, 298.15 K, ±0.4 to 1 kcal/mol)

reaction: type; heat of reaction (kcal/mol); Gibbs energy of reaction (kcal/mol)
CC(=O)CS(=O)(=O)NCc1ccccc1 + C (methane) -> CNS(=O)(=O)CC(C)=O + Cc1ccccc1 (toluene): exchange of groups with methane; 4.6; 0.7
CC(=O)CS(=O)(=O)NCc1ccccc1 + NO (hydroxylamine) -> CC(CS(=O)(=O)NCc1ccccc1)=NO + O (water): oxime formation; -9.1; -7.5
CC(=O)CS(=O)(=O)NCc1ccccc1 + O[N+](=O)[O-] (nitric acid) -> CC(=O)CS(=O)(=O)NCc1cccc([N+](=O)[O-])c1 + O (water): nitration of the aromatic ring with nitric acid; -29.4; -27.6
CC(=O)CS(=O)(=O)NCc1ccccc1 + C (methane) -> CC=O (acetaldehyde) + CCS(=O)(=O)NCc1ccccc1: exchange of groups with methane; 7.8; 5.3
CC(=O)CS(=O)(=O)NCc1ccccc1 + CN (methylamine) -> CN=C(C)CS(=O)(=O)NCc1ccccc1 + O (water): imine formation with methylamine; -1.4; -0.2
CC(=O)CS(=O)(=O)NCc1ccccc1 + CO (methanol) -> COC(C)(O)CS(=O)(=O)NCc1ccccc1: addition of methanol to the carbonyl group; -7.3; 6.2
CC(=O)CS(=O)(=O)NCc1ccccc1 + ClCl (chlorine) -> O=C(CCl)CS(=O)(=O)NCc1ccccc1 + Cl (hydrogen chloride): chlorination of a saturated carbon; -23.4; -23.0
CC(=O)CS(=O)(=O)NCc1ccccc1 + C#N (hydrogen cyanide) -> CC(O)(C#N)CS(=O)(=O)NCc1ccccc1: addition of hydrogen cyanide to the carbonyl group; -14.5; -1.9
CC(=S)CF + ClCl (chlorine) -> CC(=S)C(F)Cl + Cl (hydrogen chloride): chlorination of a saturated carbon; -29.3; -28.6
CC(=S)CF + C (methane) -> CC=S + CCF: exchange of groups with methane; 4.8; 3.2
CC(=S)CF + ClCl (chlorine) -> FCC(=S)CCl + Cl (hydrogen chloride): chlorination of a saturated carbon; -24.6; -24.0
CS(=O)(=O)c1cc[nH]c(=O)c1 + O[N+](=O)[O-] (nitric acid) -> CS(=O)(=O)c1cc[nH]c(=O)c1[N+](=O)[O-] + O (water): nitration of the aromatic ring with nitric acid; -18.9; -17.2
CS(=O)(=O)c1cc[nH]c(=O)c1 + ClCl (chlorine) -> O=c1cc(S(=O)(=O)CCl)cc[nH]1 + Cl (hydrogen chloride): chlorination of a saturated carbon; -22.6; -21.9
CS(=O)(=O)c1cc[nH]c(=O)c1 + ClCl (chlorine) -> CS(=O)(=O)c1cc(=O)[nH]cc1Cl + Cl (hydrogen chloride): chlorination of the aromatic ring; -22.7; -22.0
CS(=O)(=O)c1cc[nH]c(=O)c1 + O[N+](=O)[O-] (nitric acid) -> CS(=O)(=O)c1cc([N+](=O)[O-])[nH]c(=O)c1 + O (water): nitration of the aromatic ring with nitric acid; -25.3; -23.9
CS(=O)(=O)c1cc[nH]c(=O)c1 + ClCl (chlorine) -> CS(=O)(=O)c1cc(Cl)[nH]c(=O)c1 + Cl (hydrogen chloride): chlorination of the aromatic ring; -27.2; -26.6